**Calculated bond dissociation enthalpy by substituent (gas phase, 298.15 K, ±0.02 eV)**

| substituent | molecule | product | bond dissociation enthalpy (eV) |
| --- | --- | --- | --- |
| cyanomethyl | C=CC(O)OC(=O)CCC#N | C=CC(O)OC(=O)[CH]CC#N + [H] | 4.159 |
| aminomethyl | C=CC(O)OC(=O)CCN | C=CC(O)OC(=O)[CH]CN + [H] | 4.132 |
| formyl | C=CC(O)OC(=O)CC=O | C=CC(O)OC(=O)[CH]C=O + [H] | 3.943 |
| acetamido | C=CC(O)OC(=O)CNC(C)=O | C=CC(O)OC(=O)[CH]NC(C)=O + [H] | 3.627 |
| 4-nitrophenyl | C=CC(O)OC(=O)Cc1ccc([N+](=O)[O-])cc1 | C=CC(O)OC(=O)[CH]c1ccc([N+](=O)[O-])cc1 + [H] | 3.702 |
| H | C=CC(O)OC(C)=O | [CH2]C(=O)OC(O)C=C + [H] | 4.272 |

| substituent | molecule | product | bond dissociation enthalpy (eV) |
| --- | --- | --- | --- |
| 4-(trifluoromethyl)phenyl | CP(C)CPc1ccc(C(F)(F)F)cc1 | CP(C)[CH]Pc1ccc(C(F)(F)F)cc1 + [H] | 4.001 |
| hydroxymethyl | CP(C)CPCO | CP(C)[CH]PCO + [H] | 4.022 |
| 4-nitrophenyl | CP(C)CPc1ccc([N+](=O)[O-])cc1 | CP(C)[CH]Pc1ccc([N+](=O)[O-])cc1 + [H] | 4.030 |
| 4-methylphenyl | Cc1ccc(PCP(C)C)cc1 | Cc1ccc(P[CH]P(C)C)cc1 + [H] | 4.023 |
| cyclobutyl | CP(C)CPC1CCC1 | CP(C)[CH]PC1CCC1 + [H] | 3.983 |
| H | CP(C)CP | CP(C)[CH]P + [H] | 4.026 |